# Geometry (computed, gas phase, Å, at the energy minimum)

29
C13H13FO2
C 1.0229 -1.1570 0.0907
H 1.0215 -0.1824 -1.8181
H 0.6811 0.2547 1.6382
C -1.6989 0.0697 -0.7810
H 2.3587 -1.2861 -1.5803
C 1.1486 -2.4105 0.5320
H 0.9557 -2.6604 2.6494
H -0.9355 -1.1375 2.7564
O 2.7942 1.0425 0.4112
H -1.5586 -1.7417 1.2259
C -2.5366 0.9137 -1.4987
C 0.3182 -2.6607 1.7609
C -0.6483 -1.4651 1.7591
C -0.8238 1.9390 0.4372
H -1.6574 3.8677 -0.0861
C 1.7318 -0.5517 -1.0738
C 2.6065 0.6171 -0.6979
C 0.0748 -0.3579 0.9656
H -1.7128 -0.9924 -0.9915
H 1.8137 -3.1467 0.1002
C -2.5001 2.2695 -1.2227
C -0.8372 0.5664 0.2002
H 3.7245 1.8935 -1.4733
F -3.3113 3.0922 -1.9107
O 3.1827 1.1601 -1.7902
H -0.2012 -3.6186 1.7412
H -0.1494 2.3395 1.1827
H -3.2070 0.5397 -2.2582
C -1.6569 2.8034 -0.2684
SMILES: O=C(O)CC1=CCC[C@@H]1c1ccc(F)cc1

15
C5H7Cl2N
Cl -0.6640 2.1181 0.6807
H 0.8984 0.5915 2.4443
H 0.3652 -1.0571 -0.8596
C 0.0097 -0.0248 -0.8510
C -1.2396 0.0815 -1.6988
H -1.0371 -0.2175 -2.7220
N 1.7950 -2.2870 1.5204
C -0.1871 0.3929 0.5932
H 0.7841 0.6019 -1.3007
C 1.4914 -1.1721 1.4963
H -1.0076 -0.1642 1.0391
H -1.6473 1.0874 -1.6873
C 1.0776 0.2302 1.4337
H 1.8868 0.8217 1.0061
Cl -2.5256 -1.0026 -1.0944
SMILES: N#CC[C@@H](Cl)CCCl

38
C17H18N2O
H -0.1889 -0.1107 -1.2894
H -1.6567 0.7712 -3.0987
H -1.9168 2.2426 -2.1882
H -0.8632 2.5554 0.0102
H -4.3391 0.8565 0.2112
C -2.4244 0.5168 1.0408
H 4.6155 -0.9208 -2.5299
H -3.2157 2.1781 -0.0450
H 1.4150 -0.2951 3.1793
C -1.7459 1.1663 -2.0850
C 2.0575 -2.7926 -0.0544
H -4.0251 -0.5011 2.0686
C -3.3021 1.0876 -0.0339
O 4.5097 0.9375 -1.7644
N -2.2514 -0.8973 2.9859
H 1.5126 1.1531 2.1805
H 0.7929 -2.4854 1.6522
C -1.0550 0.7256 1.0768
C 4.2015 -0.2330 -1.7709
N -0.9333 -0.7155 3.0093
H 3.3937 -2.7819 -1.7455
H -3.8332 0.7231 -2.0772
C -2.9740 0.5413 -1.4294
C 2.7020 -0.0979 0.2170
C -0.4197 0.9557 -1.3612
H 2.9739 0.9473 0.2960
C -2.9605 -0.3036 2.0353
C 2.9485 -2.2024 -0.9465
H 0.3738 1.4061 -1.9601
C 1.1540 0.1244 2.2087
C -0.3763 1.5760 0.0418
H 0.6571 1.7531 0.3267
H -2.8527 -0.5432 -1.3664
C -0.3485 0.0668 2.0989
C 3.2684 -0.8561 -0.8105
C 1.8098 -0.6760 1.1073
H 1.8044 -3.8387 -0.1501
C 1.4925 -2.0330 0.9602
SMILES: O=Cc1cccc(Cc2nncc3c2CCCCC3)c1

28
C9H10F3NO3S2
S -0.0371 1.4226 1.6323
H -2.7970 2.9803 2.5077
O -0.7429 0.1295 -0.5590
F 0.3153 -1.1683 -2.8968
O -0.8064 -2.1177 -1.2132
C -1.5586 -0.9509 -0.8522
C -2.1672 2.3324 3.1167
H -2.7674 1.9284 3.9275
O -2.3594 0.2310 1.9852
F 0.2858 -3.3066 -2.6431
C 1.8431 1.5243 -1.5259
F -1.4727 -2.2661 -3.3291
H 1.2670 2.2502 -0.9548
H 1.8797 -2.0743 1.5669
S 3.7872 -0.3334 -0.7076
H 2.7187 2.0223 -1.9369
N 3.4980 -1.5001 0.4136
H 1.2185 1.1791 -2.3479
C 2.2525 -1.3793 0.8260
C 1.4873 -0.3336 0.2522
H -1.3400 2.9182 3.5099
H -2.1997 -0.6478 -1.6749
C -0.4256 -2.2056 -2.4977
H -2.1335 -1.2601 0.0166
H -0.3519 -0.8794 1.1975
C 0.0580 -0.0649 0.5976
C -1.6897 1.1991 2.2512
C 2.2379 0.3708 -0.6618
SMILES: CC(=O)S[C@@H](OCOC(F)(F)F)c1cnsc1C